A distorted molecule: calculated positions (Å) and forces (eV/Å, ±0.009); atoms in the order of the SMILES, hydrogens last

CS(=O)(=O)[C@@H]1CC[C@@H](Cc2ccccc2)C1=O

Energy above the relaxed shape: 2.820 eV

Positions:
C1 2.672 2.802 1.436
S2 2.534 2.100 -0.124
O3 1.920 2.856 -1.038
O4 3.747 1.532 -0.419
C5 1.302 0.692 0.178
C6 1.113 -0.111 -1.093
C7 -0.014 0.554 -1.846
C8 -0.960 1.204 -0.796
C9 -2.254 0.345 -0.462
C10 -1.838 -1.066 -0.008
C11 -1.493 -1.366 1.262
C12 -1.091 -2.637 1.677
C13 -1.034 -3.606 0.769
C14 -1.380 -3.444 -0.435
C15 -1.909 -2.169 -0.809
C16 -0.078 1.399 0.453
O17 -0.446 1.932 1.510
H18 1.676 3.176 1.735
H19 3.339 3.696 1.298
H20 3.107 2.234 2.196
H21 1.654 0.251 1.104
H22 0.889 -1.149 -0.754
H23 2.009 -0.160 -1.622
H24 0.428 1.347 -2.463
H25 -0.463 -0.178 -2.438
H26 -1.276 2.132 -1.059
H27 -2.844 0.360 -1.281
H28 -2.728 0.917 0.363
H29 -1.462 -0.508 2.086
H30 -0.761 -2.718 2.744
H31 -0.678 -4.601 1.017
H32 -1.411 -4.171 -1.283
H33 -2.202 -1.915 -1.959

Forces:
C1 -0.817 3.565 -0.216
S2 -1.151 -5.968 5.831
O3 -3.744 5.892 -5.495
O4 4.419 -1.920 -1.059
C5 -0.013 2.629 0.906
C6 -0.691 -0.977 2.299
C7 0.405 1.623 0.852
C8 0.841 -3.136 0.853
C9 3.487 0.358 3.486
C10 -1.781 0.948 -1.106
C11 1.057 2.109 4.891
C12 0.205 3.345 3.103
C13 2.659 -4.989 4.614
C14 -3.623 2.424 -8.717
C15 0.262 0.084 -4.592
C16 -0.433 -0.423 1.093
O17 0.975 -0.913 -2.097
H18 0.493 -0.245 -0.012
H19 -0.605 -0.685 -0.005
H20 0.541 -1.418 0.751
H21 0.013 -0.583 -0.099
H22 -0.151 0.602 -0.481
H23 1.494 -0.070 -1.105
H24 -0.326 -0.282 0.007
H25 -1.074 -0.850 -1.138
H26 -0.961 2.725 -1.032
H27 -1.938 -0.256 -2.586
H28 0.008 -0.621 -0.387
H29 -0.139 -1.865 -1.875
H30 -0.424 -0.316 -1.234
H31 0.119 0.072 0.478
H32 0.316 0.267 1.331
H33 0.572 -1.123 2.741